## Computed conformers (gas phase, atoms numbered as in the SMILES, hydrogens last, ±0.1 kcal/mol)

### CN(C)c1nc(Cc2ccccc2)co1

conformer: shape | energy above the lowest (kcal/mol)
- 1: C1-N2-C4-N5 -155°; N5-C6-C7-C8 179°; C6-C7-C8-C9 88° | 0.00
- 2: C1-N2-C4-N5 -14°; N5-C6-C7-C8 -69°; C6-C7-C8-C9 75° | 0.75
- 3: C1-N2-C4-N5 -14°; N5-C6-C7-C8 -65°; C6-C7-C8-C9 -89° | 0.82
- 4: C1-N2-C4-N5 -157°; N5-C6-C7-C8 64°; C6-C7-C8-C9 -104° | 0.88

### CN(C)c1nc(N)co1

- 1: C1-N2-C4-N5 -15°; N5-C6-N7-H16 -30° | 0.00
- 2: C1-N2-C4-N5 15°; N5-C6-N7-H16 -26° | 0.04

### COC(=O)c1coc(C#N)n1

- 1: C1-O2-C3-O4 0°; O2-C3-C5-C6 -180° | 0.00
- 2: C1-O2-C3-O4 0°; O2-C3-C5-C6 0° | 0.64
- 3: C1-O2-C3-O4 172°; O2-C3-C5-C6 172° | 7.93